Calculated positions (Å), relaxed molecules. Atoms in the order of the SMILES, hydrogens last

COC/C=C\C=N

atom x y z
C1 -0.880 -0.063 -2.086
O2 -1.713 -0.715 -1.152
C3 -1.051 -0.950 0.077
C4 -0.853 0.321 0.848
C5 0.302 0.831 1.297
C6 1.626 0.247 1.110
N7 2.652 0.838 1.593
H8 -1.457 0.058 -2.997
H9 -0.558 0.919 -1.729
H10 0.009 -0.666 -2.302
H11 -1.706 -1.615 0.639
H12 -0.108 -1.476 -0.100
H13 -1.767 0.873 1.036
H14 0.301 1.763 1.848
H15 1.702 -0.683 0.547
H16 3.498 0.318 1.373

O/C=C/[C@H]1C[C@H]1c1ccc(C(F)(F)F)cc1

atom x y z
O1 -3.313 2.632 0.817
C2 -2.443 2.011 1.662
C3 -1.797 0.870 1.428
C4 -0.871 0.270 2.406
C5 -0.731 -1.229 2.490
C6 0.400 -0.415 1.936
C7 0.737 -0.443 0.486
C8 1.162 0.728 -0.144
C9 1.495 0.732 -1.491
C10 1.405 -0.446 -2.225
C11 1.714 -0.444 -3.691
F12 2.555 0.540 -4.027
F13 2.268 -1.595 -4.087
F14 0.606 -0.276 -4.430
C15 0.984 -1.620 -1.615
C16 0.652 -1.615 -0.265
H17 -3.387 2.115 0.012
H18 -2.329 2.566 2.583
H19 -1.941 0.354 0.485
H20 -0.785 0.811 3.340
H21 -0.613 -1.682 3.463
H22 -1.319 -1.803 1.788
H23 1.253 -0.282 2.589
H24 1.221 1.643 0.428
H25 1.824 1.643 -1.968
H26 0.924 -2.535 -2.187
H27 0.333 -2.531 0.212

CP(C)[SiH2]OCc1ccco1

atom x y z
C1 -0.912 -2.153 2.495
P2 -0.006 -1.018 1.342
C3 -1.011 0.521 1.550
Si4 -0.990 -1.786 -0.516
O5 -0.821 -0.795 -1.814
C6 0.444 -0.374 -2.312
C7 0.935 0.843 -1.624
C8 1.961 1.071 -0.764
C9 1.899 2.459 -0.420
C10 0.837 2.961 -1.096
O11 0.238 1.995 -1.839
H12 -0.543 -3.171 2.370
H13 -1.992 -2.145 2.339
H14 -0.704 -1.849 3.521
H15 -2.082 0.340 1.441
H16 -0.822 0.934 2.540
H17 -0.697 1.258 0.811
H18 -0.404 -3.117 -0.807
H19 -2.448 -1.915 -0.319
H20 1.196 -1.160 -2.198
H21 0.312 -0.180 -3.376
H22 2.660 0.336 -0.407
H23 2.550 3.003 0.240
H24 0.401 3.941 -1.160